Isomers (computed, gas phase, 298.15 K)

C10H16NOPS (±3 kJ/mol)

| isomer | ΔH relative to the lowest isomer listed (kJ/mol) |
| --- | --- |
| CN(CP(C)C)C(=O)Cc1cccs1 | 19 |
| CS[C@H](COP(C)C)c1ccccn1 | 0 |

C12H17N3O3 (±1.2 kJ/mol)

| isomer | ΔH relative to the lowest isomer listed (kJ/mol) |
| --- | --- |
| O=[N+]([O-])[C@H]1CCCC[C@@H](C/C=C\c2ncon2)C1 | 7 |
| O=[N+]([O-])[C@H]1CCCC[C@H](C/C=C\c2ncon2)C1 | 5 |
| O=[N+]([O-])[C@H]1CCCC[C@@H](C/C=C/c2ncon2)C1 | 2 |
| O=[N+]([O-])[C@H]1CCCC[C@H](C/C=C/c2ncon2)C1 | 0 |

C15H25F3O (±3 kJ/mol)

| isomer | ΔH relative to the lowest isomer listed (kJ/mol) |
| --- | --- |
| CC(C)(C)[C@H]1C[C@H](OC(F)(F)F)[C@H]2CCCCC[C@@H]21 | 6 |
| CC(C)(COC(F)(F)F)[C@H]1CCC[C@H]2CCCC[C@H]21 | 0 |

C14H20BrClN4O3 (±1.4 kJ/mol)

| isomer | ΔH relative to the lowest isomer listed (kJ/mol) |
| --- | --- |
| C[C@H]1N[C@H](Br)C[C@H](NC(=O)[C@]2(C#N)[C@@H](C(=O)O)NC2(C)C)[C@@H]1Cl | 13 |
| C[C@H]1N[C@H](Br)C[C@H](NC(=O)[C@@]2(C#N)[C@@H](C(=O)O)NC2(C)C)[C@H]1Cl | 7 |
| C[C@H]1N[C@H](Br)C[C@H](NC(=O)[C@@]2(C#N)[C@@H](C(=O)O)NC2(C)C)[C@@H]1Cl | 6 |
| C[C@H]1N[C@H](Br)C[C@@H](NC(=O)[C@]2(C#N)[C@H](C(=O)O)NC2(C)C)[C@H]1Cl | 0 |

C16H26FNO4S2 (±1.4 kJ/mol)

| isomer | ΔH relative to the lowest isomer listed (kJ/mol) |
| --- | --- |
| NS(=O)(=O)[C@H]1S[C@H]2[C@@H](C[C@H]3CCCC[C@H]3C(=O)O)CCC[C@@H]2[C@H]1F | 40 |
| NS(=O)(=O)[C@H]1S[C@H]2[C@@H](C[C@@H]3CCCC[C@H]3C(=O)O)CCC[C@H]2[C@H]1F | 25 |
| NS(=O)(=O)[C@H]1S[C@H]2[C@@H](C[C@@H]3CCCC[C@@H]3C(=O)O)CCC[C@@H]2[C@@H]1F | 18 |
| NS(=O)(=O)[C@H]1S[C@H]2[C@H](C[C@H]3CCCC[C@H]3C(=O)O)CCC[C@H]2[C@@H]1F | 0 |

C10H10O (±0.9 kJ/mol)

| isomer | ΔH relative to the lowest isomer listed (kJ/mol) |
| --- | --- |
| CC(=O)/C=C\c1ccccc1 | 21 |
| CC(=O)/C=C/c1ccccc1 | 0 |

C9H12O3 (±2 kJ/mol)

| isomer | ΔH relative to the lowest isomer listed (kJ/mol) |
| --- | --- |
| O=C(/C=C/[C@H]1CO1)OCC1CC1 | 199 |
| CC#CCOC(=O)/C=C\CCO | 172 |
| O=CCOC(=O)/C=C/C1CCC1 | 105 |
| O=C/C=C/C(=O)OCC1CCC1 | 98 |
| CC(=O)O/C=C/C=C/C=C/CO | 92 |
| CO/C=C/C=C/C=C/CC(=O)O | 82 |
| CC(=O)COC(=O)/C=C\C1CC1 | 80 |
| O=C[C@H](/C=C\C1CC1)CC(=O)O | 67 |
| CC(=O)/C=C/[C@H](C=O)CC(C)=O | 39 |
| C=C(C)[C@H](C=O)/C=C/CC(=O)O | 38 |
| C=C(C)/C=C/[C@H](C=O)CC(=O)O | 14 |
| CC(=O)C/C=C/C=C/CC(=O)O | 0 |

C10H13NO2 (±2 kJ/mol)

| isomer | ΔH relative to the lowest isomer listed (kJ/mol) |
| --- | --- |
| ONc1cc(O)cc2c1CCCC2 | 153 |
| COc1cc(C#N)c(C(C)(C)C)o1 | 132 |
| CCOC(=O)c1cccc(CN)c1 | 5 |
| CCCOc1cccc(C(N)=O)c1 | 0 |